# Calculated bonds broken and formed (isolated molecules, 298.15 K, bond dissociation enthalpies in kJ/mol, from a machine-learned potential, ±3 kJ/mol)

CC(=O)Nc1cc(C(C)=O)nc(C)n1 + OO → CC(=O)NO + CC(=O)c1cc(O)nc(C)n1: ΔH -105 kJ/mol
  broken: N-C in CC(=O)Nc1cc(C(C)=O)nc(C)n1 465, O-O in OO 210
  formed: N-O in CC(=O)NO 294, C-O in CC(=O)c1cc(O)nc(C)n1 486

CC(=O)Nc1cc(NC(C)=O)nc(NC(C)=O)n1 + N → CN + CC(=O)Nc1cc(NC=O)nc(NC(C)=O)n1: ΔH 70 kJ/mol
  broken: C-C in CC(=O)Nc1cc(NC(C)=O)nc(NC(C)=O)n1 370, N-H in N 449
  formed: C-N in CN 352, C-H in CC(=O)Nc1cc(NC=O)nc(NC(C)=O)n1 397